Proton affinities, computed (isolated molecules, 298.15 K, machine-learned potential, ±2 kJ/mol)

NC(=O)c1ccc(CF)cc1

ion formed: atom | proton affinity (kJ/mol)
NC(=[OH+])c1ccc(CF)cc1: O | 889

CC1C(Br)CC1C(N)=O

CC1C(Br)CC1C(N)=[OH+]: O | 873

C#CCN(C)C(=O)CCCl

C#CCN(C)C(=[OH+])CCCl: O | 906

CS(=O)(=O)C=C[N+](=O)[O-]

CS(=O)(=[OH+])C=C[N+](=O)[O-]: O | 769

CC(CS)CC#N

CC(CS)CC#[NH+]: N | 810
CC(C[SH2+])CC#N: S | 795

CCOc1cc[nH]c1

CC[OH+]c1cc[nH]c1: O | 821

COC(=O)c1ccc2ccc(CN)cc2n1

COC(=O)c1ccc2ccc(CN)cc2[nH+]1: N | 982
COC(=O)c1ccc2ccc(C[NH3+])cc2n1: N | 916
COC(=[OH+])c1ccc2ccc(CN)cc2n1: O | 910